Computed reaction thermochemistry (isolated molecules, 298.15 K, ±0.02 eV)

reaction	type	ΔH (eV)
O=COCS + O -> O=CO + OCS	hydrolysis of the C(=O)-O bond	0.123
COC(CC(F)F)OC + ClCl -> COC(Cl)(CC(F)F)OC + Cl	chlorination of a saturated carbon	-1.436